Relaxed molecules: calculated positions (Å); atoms in the order of the SMILES, hydrogens last

O=C[C@H]1C=C[C@@H](c2ccc([N+](=O)[O-])cc2)C=C1:

{"atoms": ["O", "C", "C", "C", "C", "C", "C", "C", "C", "C", "N", "O", "O", "C", "C", "C", "C", "H", "H", "H", "H", "H", "H", "H", "H", "H", "H", "H"],
 "positions": [[1.478, 3.105, -0.597], [2.194, 2.455, -1.316], [2.831, 1.132, -0.923], [2.686, 0.856, 0.54], [1.936, -0.129, 1.026], [1.126, -1.061, 0.171], [-0.362, -0.851, 0.397], [-1.199, -1.933, 0.661], [-2.565, -1.751, 0.842], [-3.073, -0.467, 0.75], [-4.516, -0.263, 0.932], [-5.198, -1.243, 1.198], [-4.948, 0.872, 0.807], [-2.268, 0.633, 0.492], [-0.907, 0.434, 0.318], [1.445, -0.906, -1.29], [2.211, 0.065, -1.783], [2.407, 2.786, -2.348], [3.892, 1.224, -1.188], [3.212, 1.516, 1.218], [1.859, -0.267, 2.097], [1.348, -2.092, 0.465], [-0.782, -2.929, 0.727], [-3.228, -2.576, 1.05], [-2.709, 1.616, 0.432], [-0.262, 1.281, 0.129], [1.004, -1.632, -1.962], [2.388, 0.122, -2.85]]}

C=C(O)CO/C=C\c1cccs1:

{"atoms": ["C", "C", "O", "C", "O", "C", "C", "C", "C", "C", "C", "S", "H", "H", "H", "H", "H", "H", "H", "H", "H", "H"],
 "positions": [[2.38, 0.966, 3.317], [1.647, 0.313, 2.42], [0.413, -0.171, 2.725], [2.142, -0.034, 1.051], [1.063, 0.183, 0.143], [1.26, -0.304, -1.11], [0.239, -0.476, -1.957], [-1.163, -0.238, -1.686], [-2.204, -0.497, -2.547], [-3.475, -0.18, -2.004], [-3.388, 0.318, -0.736], [-1.765, 0.414, -0.201], [3.366, 1.315, 3.055], [2.007, 1.138, 4.316], [-0.071, -0.302, 1.902], [3.0, 0.583, 0.784], [2.425, -1.09, 1.015], [2.283, -0.521, -1.386], [0.479, -0.841, -2.946], [-2.049, -0.904, -3.534], [-4.408, -0.314, -2.529], [-4.186, 0.643, -0.092]]}

O=C(O)[C@@H]1O[C@H]1CO:

{"atoms": ["O", "C", "O", "C", "O", "C", "C", "O", "H", "H", "H", "H", "H", "H"],
 "positions": [[-0.527, 1.953, 1.803], [-1.06, 1.419, 0.87], [-2.115, 1.933, 0.211], [-0.637, 0.124, 0.258], [0.031, -0.769, 1.151], [0.8, -0.138, 0.133], [1.329, -1.059, -0.933], [0.39, -2.04, -1.3], [-2.313, 2.78, 0.63], [-1.324, -0.337, -0.437], [1.478, 0.623, 0.505], [2.257, -1.513, -0.57], [1.564, -0.483, -1.826], [0.126, -2.491, -0.493]]}